**Enthalpies of homolysis, computed (gas phase, 298.15 K, machine-learned potential, ±2 kJ/mol)**

Fc1csc(Br)n1

bond	radicals formed	enthalpy of homolysis (kJ/mol)
C-Br	Fc1cs[c]n1 + bromine atom, [Br]	330
C-H	Fc1[c]sc(Br)n1 + hydrogen atom, [H]	505
C-F	fluorine atom, [F] + Brc1n[c]cs1	530

Fc1csc(C2CC2)n1

bond	radicals formed	enthalpy of homolysis (kJ/mol)
C-H	Fc1csc([C]2CC2)n1 + hydrogen atom, [H]	408
C-H	Fc1csc(C2[CH]C2)n1 + hydrogen atom, [H]	456
C-C	Fc1cs[c]n1 + [CH]1CC1	487
C-H	Fc1[c]sc(C2CC2)n1 + hydrogen atom, [H]	505
C-F	fluorine atom, [F] + [c]1csc(C2CC2)n1	533

Fc1csc(F)n1

bond	radicals formed	enthalpy of homolysis (kJ/mol)
C-H	Fc1[c]sc(F)n1 + hydrogen atom, [H]	506
C-F	Fc1cs[c]n1 + fluorine atom, [F]	517
C-F	fluorine atom, [F] + Fc1n[c]cs1	531

Fc1nc(C2CC2)cs1

bond	radicals formed	enthalpy of homolysis (kJ/mol)
C-H	Fc1nc([C]2CC2)cs1 + hydrogen atom, [H]	410
C-H	Fc1nc(C2[CH]C2)cs1 + hydrogen atom, [H]	454
C-C	Fc1n[c]cs1 + [CH]1CC1	485
C-H	Fc1nc(C2CC2)[c]s1 + hydrogen atom, [H]	496
C-F	fluorine atom, [F] + [c]1nc(C2CC2)cs1	507

N#Cc1csc(CO)n1

bond	radicals formed	enthalpy of homolysis (kJ/mol)
C-H	N#Cc1csc([CH]O)n1 + hydrogen atom, [H]	330
C-O	[CH2]c1nc(C#N)cs1 + hydroxyl radical, [OH]	338
C-C	N#Cc1cs[c]n1 + [CH2]O	423
O-H	N#Cc1csc(C[O])n1 + hydrogen atom, [H]	442
C-H	N#Cc1[c]sc(CO)n1 + hydrogen atom, [H]	502
C-C	[C]#N + OCc1n[c]cs1	556

N#Cc1csc(N)n1

bond	radicals formed	enthalpy of homolysis (kJ/mol)
N-H	N#Cc1csc([NH])n1 + hydrogen atom, [H]	379
C-N	N#Cc1cs[c]n1 + amino radical, [NH2]	451
C-H	N#Cc1[c]sc(N)n1 + hydrogen atom, [H]	502
C-C	[C]#N + Nc1n[c]cs1	559

N#Cc1cscn1

bond	radicals formed	enthalpy of homolysis (kJ/mol)
C-H	N#Cc1cs[c]n1 + hydrogen atom, [H]	471
C-H	N#Cc1[c]scn1 + hydrogen atom, [H]	503
C-C	[C]#N + [c]1cscn1	556

N#Cc1nc(C=O)cs1

bond	radicals formed	enthalpy of homolysis (kJ/mol)
C-H	N#Cc1nc([C]=O)cs1 + hydrogen atom, [H]	389
C-C	N#Cc1n[c]cs1 + formyl radical, [CH]=O	418
C-H	N#Cc1nc(C=O)[c]s1 + hydrogen atom, [H]	504
C-C	[C]#N + O=Cc1cs[c]n1	532